# Calculated acidities (isolated molecules, 298.15 K, ±0.02 eV)

## CC(=O)NC=Cc1ccncc1

ion formed	atom	deprotonation enthalpy (eV)
CC(=O)[N-]C=Cc1ccncc1	N	14.703
[CH2-]C(=O)NC=Cc1ccncc1	C	15.454

## CC(=O)Oc1cc(C(C)C)cc(C2CC2)c1

ion formed	atom	deprotonation enthalpy (eV)
[CH2-]C(=O)Oc1cc(C(C)C)cc(C2CC2)c1	C	15.701

## NC(=O)C1CCCC(C2CC2)N1

ion formed	atom	deprotonation enthalpy (eV)
[NH-]C(=O)C1CCCC(C2CC2)N1	N	15.686
NC(=O)C1CCCC(C2CC2)[N-]1	N	16.151
NC(=O)[C-]1CCCC(C2CC2)N1	C	16.261

## C=CC=C(N)C=O

ion formed	atom	deprotonation enthalpy (eV)
C=CC=C([NH-])C=O	N	15.515

## CC(=O)Nc1[nH]ncc1CC=NO

ion formed	atom	deprotonation enthalpy (eV)
CC(=O)[N-]c1[nH]ncc1CC=NO	N	14.631
CC(=O)Nc1[n-]ncc1CC=NO	N	14.966
[CH2-]C(=O)Nc1[nH]ncc1CC=NO	C	15.637